Calculated reaction energies (gas phase, 298.15 K, ±0.03 eV)

reaction	type	heat of reaction (eV)	ΔG (eV)
O=C(O)C=NOC(=O)CC(F)F + [H][H] -> O=C(O)CNOC(=O)CC(F)F	hydrogenation of the C=N bond	-1.024	-0.624
O=C(O)CC(=O)ON=COC(F)(F)F + [H][H] -> O=C(O)CC(=O)ONCOC(F)(F)F	hydrogenation of the C=N bond	-1.036	-0.644